## Effects of one substituent (calculated, gas phase, 298.15 K, ±2 kJ/mol)

### Bond dissociation enthalpy

| substituent | molecule | product | bond dissociation enthalpy (kJ/mol) |
| --- | --- | --- | --- |
| dimethylphosphino | CP(C)CC(CO)C1CCC1 | CP(C)C[C](CO)C1CCC1 + [H] | 402 |
| chloro | OCC(CCl)C1CCC1 | OC[C](CCl)C1CCC1 + [H] | 402 |
| 4-methylphenyl | Cc1ccc(CC(CO)C2CCC2)cc1 | Cc1ccc(C[C](CO)C2CCC2)cc1 + [H] | 405 |
| carboxy | O=C(O)CC(CO)C1CCC1 | O=C(O)C[C](CO)C1CCC1 + [H] | 405 |
| cyclobutyl | OCC(CC1CCC1)C1CCC1 | OC[C](CC1CCC1)C1CCC1 + [H] | 406 |
| H | CC(CO)C1CCC1 | C[C](CO)C1CCC1 + [H] | 408 |
| 2-thienyl | OCC(Cc1cccs1)C1CCC1 | OC[C](Cc1cccs1)C1CCC1 + [H] | 409 |
| isopropenyl | C=C(C)CC(CO)C1CCC1 | C=C(C)C[C](CO)C1CCC1 + [H] | 413 |

### Proton affinity

| substituent | molecule | product | proton affinity (kJ/mol) |
| --- | --- | --- | --- |
| fluoro | O=[N+]([O-])c1ccc(CSSCF)cc1 | O=[N+]([O-])c1ccc(C[SH+]SCF)cc1 | 771 |
| H | CSSCc1ccc([N+](=O)[O-])cc1 | CS[SH+]Cc1ccc([N+](=O)[O-])cc1 | 790 |
| methylsulfonyl | CS(=O)(=O)CSSCc1ccc([N+](=O)[O-])cc1 | CS(=O)(=O)CS[SH+]Cc1ccc([N+](=O)[O-])cc1 | 791 |
| propynyl | CC#CCSSCc1ccc([N+](=O)[O-])cc1 | CC#CCS[SH+]Cc1ccc([N+](=O)[O-])cc1 | 804 |
| carboxy | O=C(O)CSSCc1ccc([N+](=O)[O-])cc1 | O=C(O)CS[SH+]Cc1ccc([N+](=O)[O-])cc1 | 805 |
| tert-butyl | CC(C)(C)CSSCc1ccc([N+](=O)[O-])cc1 | CC(C)(C)CS[SH+]Cc1ccc([N+](=O)[O-])cc1 | 806 |
| 2-thienyl | O=[N+]([O-])c1ccc(CSSCc2cccs2)cc1 | O=[N+]([O-])c1ccc(C[SH+]SCc2cccs2)cc1 | 810 |

| substituent | molecule | product | proton affinity (kJ/mol) |
| --- | --- | --- | --- |
| nitro | N#Cc1ccc([N+](=O)[O-])nn1 | N#Cc1ccc([N+](=O)[O-])n[nH+]1 | 802 |
| fluoro | N#Cc1ccc(F)nn1 | N#Cc1ccc(F)n[nH+]1 | 828 |
| carbamoyl | N#Cc1ccc(C(N)=O)nn1 | N#Cc1ccc(C(N)=O)n[nH+]1 | 841 |
| methoxycarbonyl | COC(=O)c1ccc(C#N)nn1 | COC(=O)c1ccc(C#N)[nH+]n1 | 854 |
| H | N#Cc1cccnn1 | N#Cc1cccn[nH+]1 | 855 |
| vinyl | C=Cc1ccc(C#N)nn1 | C=Cc1ccc(C#N)[nH+]n1 | 874 |
| ethyl | CCc1ccc(C#N)nn1 | CCc1ccc(C#N)[nH+]n1 | 877 |
| dimethylamino | CN(C)c1ccc(C#N)nn1 | CN(C)c1ccc(C#N)[nH+]n1 | 916 |